Computed bond strengths (gas phase, 298.15 K, from a machine-learned potential, ±2 kJ/mol)

N#Cc1cccc(O)n1:

bond: radicals formed | bond dissociation enthalpy (kJ/mol)
- O-H: N#Cc1cccc([O])n1 + [H] (hydrogen atom) | 417.9
- C-H: N#Cc1c[c]cc(O)n1 + [H] (hydrogen atom) | 474.6
- C-H: N#Cc1cc[c]c(O)n1 + [H] (hydrogen atom) | 483.0
- C-O: N#Cc1ccc[c]n1 + [OH] (hydroxyl radical) | 485.1
- C-H: N#Cc1[c]ccc(O)n1 + [H] (hydrogen atom) | 485.9
- C-C: [C]#N + Oc1ccc[c]n1 | 532.1

N#Cc1cccc(S)n1:

- C-S: N#Cc1ccc[c]n1 + [SH] (sulfanyl radical) | 358.3
- S-H: N#Cc1cccc([S])n1 + [H] (hydrogen atom) | 366.7
- C-H: N#Cc1c[c]cc(S)n1 + [H] (hydrogen atom) | 473.2
- C-H: N#Cc1cc[c]c(S)n1 + [H] (hydrogen atom) | 477.7
- C-H: N#Cc1[c]ccc(S)n1 + [H] (hydrogen atom) | 483.4
- C-C: [C]#N + Sc1ccc[c]n1 | 528.3

NCc1cccc(F)n1:

- C-N: [NH2] (amino radical) + [CH2]c1cccc(F)n1 | 309.4
- C-H: N[CH]c1cccc(F)n1 + [H] (hydrogen atom) | 314.9
- C-C: [CH2]N + Fc1ccc[c]n1 | 390.5
- N-H: [NH]Cc1cccc(F)n1 + [H] (hydrogen atom) | 414.8
- C-H: NCc1c[c]cc(F)n1 + [H] (hydrogen atom) | 468.9
- C-H: NCc1[c]ccc(F)n1 + [H] (hydrogen atom) | 478.0
- C-H: NCc1cc[c]c(F)n1 + [H] (hydrogen atom) | 483.3
- C-F: NCc1ccc[c]n1 + [F] (fluorine atom) | 526.2

NCc1cccc(O)n1:

- C-N: [NH2] (amino radical) + [CH2]c1cccc(O)n1 | 310.9
- C-H: N[CH]c1cccc(O)n1 + [H] (hydrogen atom) | 321.6
- C-C: [CH2]N + Oc1ccc[c]n1 | 391.2
- O-H: NCc1cccc([O])n1 + [H] (hydrogen atom) | 400.3
- N-H: [NH]Cc1cccc(O)n1 + [H] (hydrogen atom) | 417.8
- C-H: NCc1c[c]cc(O)n1 + [H] (hydrogen atom) | 470.1
- C-H: NCc1[c]ccc(O)n1 + [H] (hydrogen atom) | 479.1
- C-O: NCc1ccc[c]n1 + [OH] (hydroxyl radical) | 480.3
- C-H: NCc1cc[c]c(O)n1 + [H] (hydrogen atom) | 481.9